# Reaction enthalpies from bond strengths, calculated (isolated molecules, 298.15 K, bond dissociation enthalpies in kcal/mol, machine-learned potential, ±0.6 kcal/mol)

CC(C)c1ccc(N(C)C)nn1 + methane (C) → isobutane (CC(C)C) + CN(C)c1cccnn1: ΔH 6.4 kcal/mol
  broken: C-C in CC(C)c1ccc(N(C)C)nn1 99.5, C-H in methane (C) 104.7
  formed: C-C in isobutane (CC(C)C) 88.2, C-H in CN(C)c1cccnn1 109.6